Computed reaction thermochemistry (isolated molecules, 298.15 K, ±0.6 kcal/mol)

reaction: heat of reaction (kcal/mol)
NCC=NCC1CC1 + [H][H] → CCCCN=CCN: -36.4
NCC=NCCN + ClCl → NCC=NC(Cl)CN + Cl: -30.0
NCC=NCCO + C → C=NCCO + CCN: 8.4
NCCC=NCBr + ClCl → NCCC=NC(Cl)Br + Cl: -27.6
NCCC=NCCN + ClCl → NCCN=CC(Cl)CN + Cl: -31.0
NCCC=NCCO + C → CC=NCCO + CCN: 2.7